Computed conformers of CC(C)[C@H](O)/C=C\[S@@](C)=O (isolated molecules, atoms numbered as in the SMILES, hydrogens last, from a machine-learned potential, ±0.004 eV)

conformer: shape | energy above the lowest (eV)
1: C1-C2-C4-O5 60°; C2-C4-O5-H19 168°; C2-C4-C6-C7 152°; C6-C7-S8-C9 -91°; hydrogen bond O5-H···O10 1.74 Å | 0.000
2: C1-C2-C4-O5 -180°; C2-C4-O5-H19 168°; C2-C4-C6-C7 -154°; C6-C7-S8-C9 -156°; hydrogen bond O5-H···O10 1.96 Å | 0.036
3: C1-C2-C4-O5 180°; C2-C4-O5-H19 -55°; C2-C4-C6-C7 99°; C6-C7-S8-C9 -146°; hydrogen bond O5-H···O10 1.83 Å | 0.056
4: C1-C2-C4-O5 57°; C2-C4-O5-H19 166°; C2-C4-C6-C7 -155°; C6-C7-S8-C9 -156°; hydrogen bond O5-H···O10 1.94 Å | 0.064
5: C1-C2-C4-O5 -57°; C2-C4-O5-H19 178°; C2-C4-C6-C7 -116°; C6-C7-S8-C9 116° | 0.116